**Conformers (calculated, isolated molecules, atoms numbered as in the SMILES, hydrogens last, from a machine-learned potential, ±0.4 kJ/mol)**

**C#C[C@@H]1CC[C@H](N)C1**

conformer: shape | ΔE (kJ/mol)
1: C5-C6-N7-H16 70° | 0.0
2: C5-C6-N7-H16 -63° | 1.1
3: C5-C6-N7-H16 178° | 1.6
4: C5-C6-N7-H16 61° | 2.5
5: C5-C6-N7-H16 -178° | 2.6

**C#C[C@@H]1CC[C@@H](S(C)(=O)=O)C1**

1: C5-C6-S7-C8 179° | 0.0
2: C5-C6-S7-C8 -69° | 0.3
3: C5-C6-S7-C8 -174° | 0.8
4: C5-C6-S7-C8 -60° | 1.0

**C#C[C@@H]1CC[C@H](S(C)(=O)=O)C1**

1: C5-C6-S7-C8 -178° | 0.0
2: C5-C6-S7-C8 69° | 1.5
3: C5-C6-S7-C8 -64° | 3.0
4: C5-C6-S7-C8 -56° | 4.6
5: C5-C6-S7-C8 61° | 6.2

**C#C[C@@H]1CC[C@H](c2ccc(C#N)cc2)C1**

1: C5-C6-C7-C8 114° | 0.0
2: C5-C6-C7-C8 -53° | 2.8
3: C5-C6-C7-C8 -90° | 3.5
4: C5-C6-C7-C8 70° | 5.1

**C#C[C@@H]1CC[C@H](c2ccc(C)cc2)C1**

1: C5-C6-C7-C8 115° | 0.0
2: C5-C6-C7-C8 -59° | 0.7
3: C5-C6-C7-C8 121° | 0.8
4: C5-C6-C7-C8 123° | 1.8
5: C5-C6-C7-C8 125° | 2.0

**C#C[C@@H]1CC[C@@H](c2ccc(F)cc2)C1**

1: C5-C6-C7-C8 52° | 0.0
2: C5-C6-C7-C8 67° | 0.5
3: C5-C6-C7-C8 56° | 0.8
4: C5-C6-C7-C8 -166° | 2.2
5: C5-C6-C7-C8 -46° | 3.5